Conformers (computed, isolated molecules, atoms numbered as in the SMILES, hydrogens last, from a machine-learned potential, ±0.1 kcal/mol)

N#Cc1ccc(/C=N/OC(=O)CCN)cc1:

conformer: shape | energy above the lowest (kcal/mol)
1: C5-C6-C7-N8 0°; C7-N8-O9-C10 178°; N8-O9-C10-O11 -2°; O9-C10-C12-C13 176°; C10-C12-C13-N14 -66° | 0.00
2: C5-C6-C7-N8 -179°; C7-N8-O9-C10 179°; N8-O9-C10-O11 178°; O9-C10-C12-C13 -178°; C10-C12-C13-N14 67° | 0.50
3: C5-C6-C7-N8 -179°; C7-N8-O9-C10 178°; N8-O9-C10-O11 -1°; O9-C10-C12-C13 -174°; C10-C12-C13-N14 63° | 0.73
4: C5-C6-C7-N8 178°; C7-N8-O9-C10 179°; N8-O9-C10-O11 0°; O9-C10-C12-C13 96°; C10-C12-C13-N14 64° | 1.66
5: C5-C6-C7-N8 1°; C7-N8-O9-C10 -175°; N8-O9-C10-O11 1°; O9-C10-C12-C13 180°; C10-C12-C13-N14 177° | 1.67

N#Cc1ccc(/C=N/OC(=O)CO)cc1:

1: C5-C6-C7-N8 0°; C7-N8-O9-C10 -179°; N8-O9-C10-O11 -180°; O9-C10-C12-O13 180°; C10-C12-O13-H21 -1°; hydrogen bond O13-H···O11 2.06 Å | 0.00
2: C5-C6-C7-N8 -1°; C7-N8-O9-C10 -178°; N8-O9-C10-O11 1°; O9-C10-C12-O13 -179°; C10-C12-O13-H21 -1°; hydrogen bond O13-H···O11 2.10 Å | 0.21
3: C5-C6-C7-N8 175°; C7-N8-O9-C10 -176°; N8-O9-C10-O11 174°; O9-C10-C12-O13 -58°; C10-C12-O13-H21 68°; hydrogen bond O13-H···N8 2.10 Å | 3.10
4: C5-C6-C7-N8 0°; C7-N8-O9-C10 175°; N8-O9-C10-O11 -1°; O9-C10-C12-O13 22°; C10-C12-O13-H21 -53° | 3.35

N#Cc1ccc(/C=N\OC(=O)CO)cc1:

1: C5-C6-C7-N8 179°; C7-N8-O9-C10 179°; N8-O9-C10-O11 -180°; O9-C10-C12-O13 180°; C10-C12-O13-H21 0°; hydrogen bond O13-H···O11 2.06 Å | 0.00
2: C5-C6-C7-N8 14°; C7-N8-O9-C10 178°; N8-O9-C10-O11 1°; O9-C10-C12-O13 -178°; C10-C12-O13-H21 -3°; hydrogen bond O13-H···O11 2.10 Å | 1.59
3: C5-C6-C7-N8 -1°; C7-N8-O9-C10 176°; N8-O9-C10-O11 -173°; O9-C10-C12-O13 57°; C10-C12-O13-H21 -70°; hydrogen bond O13-H···N8 2.11 Å | 2.52

N#Cc1ccc(/C=N/OC(=O)CS)cc1:

1: C5-C6-C7-N8 1°; C7-N8-O9-C10 -177°; N8-O9-C10-O11 4°; O9-C10-C12-S13 95°; C10-C12-S13-H21 62° | 0.00
2: C5-C6-C7-N8 179°; C7-N8-O9-C10 -179°; N8-O9-C10-O11 179°; O9-C10-C12-S13 -78°; C10-C12-S13-H21 72° | 0.45
3: C5-C6-C7-N8 0°; C7-N8-O9-C10 -180°; N8-O9-C10-O11 -4°; O9-C10-C12-S13 -77°; C10-C12-S13-H21 68° | 0.50
4: C5-C6-C7-N8 1°; C7-N8-O9-C10 179°; N8-O9-C10-O11 -178°; O9-C10-C12-S13 171°; C10-C12-S13-H21 31° | 1.08

N#Cc1ccc(CC(=O)O/N=C\C=O)cc1:

1: C5-C6-C7-C8 -122°; C6-C7-C8-O9 -101°; C7-C8-O10-N11 3°; C8-O10-N11-C12 -176°; N11-C12-C13-O14 180° | 0.00
2: C5-C6-C7-C8 125°; C6-C7-C8-O9 102°; C7-C8-O10-N11 -4°; C8-O10-N11-C12 176°; N11-C12-C13-O14 179° | 0.00

NC(=O)/C=N\OC(=O)CBr:

1: H11-N1-C2-O3 -178°; N1-C2-C4-N5 -3°; C4-N5-O6-C7 -175°; N5-O6-C7-O8 -175°; O6-C7-C9-Br10 75° | 0.00
2: H11-N1-C2-O3 -1°; N1-C2-C4-N5 -17°; C4-N5-O6-C7 172°; N5-O6-C7-O8 -3°; O6-C7-C9-Br10 54° | 0.19
3: H11-N1-C2-O3 0°; N1-C2-C4-N5 -2°; C4-N5-O6-C7 -179°; N5-O6-C7-O8 -180°; O6-C7-C9-Br10 180° | 0.55
4: H11-N1-C2-O3 173°; N1-C2-C4-N5 73°; C4-N5-O6-C7 -96°; N5-O6-C7-O8 12°; O6-C7-C9-Br10 -103°; hydrogen bond N1-H···O8 2.20 Å | 2.30